Enthalpies of isomers of C8H17NO4 (calculated, isolated molecules, 298.15 K, machine-learned potential, ±2 kJ/mol)

isomer                  ΔH relative to the lowest isomer listed (kJ/mol)
COC(CCC(=O)O)(OC)N(C)C  0.0
COC(=O)CC(OC)(OC)N(C)C  45.4